Molecules relaxed and distorted: computed positions (Å); atoms in the order of the SMILES, hydrogens last

## COC/C=C\N(C)CF

Relaxed:
Positions:
C1 2.592 1.489 0.568
O2 1.343 1.706 -0.049
C3 1.085 0.766 -1.091
C4 0.972 -0.659 -0.635
C5 -0.067 -1.265 -0.036
N6 -1.279 -0.761 0.418
C7 -2.394 -1.693 0.451
C8 -1.611 0.599 0.299
F9 -2.078 0.922 -0.993
H10 2.629 0.519 1.069
H11 3.403 1.538 -0.166
H12 2.728 2.278 1.302
H13 0.163 1.101 -1.559
H14 1.888 0.835 -1.833
H15 1.828 -1.301 -0.802
H16 0.028 -2.323 0.178
H17 -2.056 -2.648 0.848
H18 -2.825 -1.856 -0.539
H19 -3.168 -1.300 1.106
H20 -2.435 0.831 0.969
H21 -0.746 1.224 0.494

90.1 kcal/mol higher:
Positions:
C1 2.552 1.587 0.541
O2 1.441 1.695 -0.060
C3 1.096 0.658 -1.066
C4 0.986 -0.724 -0.698
C5 -0.200 -1.177 -0.067
N6 -1.427 -0.769 0.323
C7 -2.414 -1.673 0.431
C8 -1.540 0.738 0.402
F9 -2.039 0.849 -1.023
H10 2.569 0.534 0.959
H11 3.423 1.511 -0.072
H12 2.676 2.334 1.243
H13 0.101 1.136 -1.525
H14 1.840 0.879 -1.884
H15 1.802 -1.342 -0.756
H16 0.044 -2.271 0.149
H17 -2.028 -2.643 0.783
H18 -2.723 -1.863 -0.418
H19 -3.182 -1.162 1.042
H20 -2.458 0.796 1.021
H21 -0.738 1.300 0.652

## C=C(CCl)CO/C=C\C(C)C

Relaxed:
Positions:
C1 1.959 -1.588 -2.631
C2 1.929 -0.830 -1.535
C3 2.066 -1.424 -0.173
Cl4 3.535 -0.808 0.656
C5 1.725 0.656 -1.601
O6 0.708 1.083 -0.701
C7 -0.540 0.635 -1.036
C8 -1.492 0.451 -0.123
C9 -1.327 0.649 1.354
C10 -1.773 -0.599 2.112
C11 -2.121 1.868 1.822
H12 1.813 -1.158 -3.612
H13 2.134 -2.654 -2.573
H14 1.228 -1.146 0.460
H15 2.157 -2.504 -0.218
H16 2.623 1.182 -1.283
H17 1.478 0.957 -2.623
H18 -0.709 0.472 -2.095
H19 -2.469 0.154 -0.488
H20 -0.269 0.828 1.555
H21 -2.826 -0.809 1.914
H22 -1.656 -0.461 3.187
H23 -1.196 -1.474 1.812
H24 -2.007 2.014 2.896
H25 -3.183 1.735 1.610
H26 -1.786 2.771 1.314

142.7 kcal/mol higher:
Positions:
C1 1.918 -1.654 -2.699
C2 2.017 -0.953 -1.480
C3 2.045 -1.345 -0.116
Cl4 3.606 -0.840 0.542
C5 1.646 0.753 -1.572
O6 0.688 0.886 -0.643
C7 -0.634 0.493 -1.180
C8 -1.498 0.263 -0.046
C9 -1.270 0.739 1.380
C10 -1.601 -0.531 2.062
C11 -2.034 1.937 1.881
H12 1.776 -1.330 -3.632
H13 2.219 -2.687 -2.682
H14 1.152 -1.157 0.589
H15 2.207 -2.471 -0.002
H16 2.758 1.269 -1.210
H17 1.381 1.016 -2.526
H18 -0.694 0.525 -2.100
H19 -2.359 -0.025 -0.328
H20 -0.320 0.929 1.540
H21 -2.840 -0.863 2.034
H22 -1.591 -0.545 3.139
H23 -1.322 -1.471 1.828
H24 -1.759 1.952 3.080
H25 -3.153 1.724 1.559
H26 -1.822 2.938 1.476

## O=[N+]([O-])c1ccc(C2=CCC[C@@H]2F)cc1

8.8 kcal/mol higher:
Positions:
O1 1.854 -2.076 -4.432
N2 2.476 -1.580 -3.505
O3 3.693 -1.474 -3.459
C4 1.707 -1.074 -2.363
C5 2.279 -0.494 -1.302
C6 1.651 -0.008 -0.233
C7 0.256 -0.121 -0.206
C8 -0.516 0.380 0.936
C9 -0.088 0.563 2.194
C10 -1.166 1.065 3.107
C11 -2.287 1.454 2.130
C12 -1.987 0.693 0.847
F13 -2.708 -0.513 0.820
C14 -0.394 -0.714 -1.294
C15 0.327 -1.194 -2.378
H16 3.459 -0.402 -1.342
H17 2.165 0.476 0.585
H18 0.910 0.334 2.541
H19 -1.476 0.277 3.796
H20 -0.836 1.907 3.715
H21 -3.288 1.225 2.487
H22 -2.237 2.523 1.920
H23 -2.274 1.228 -0.058
H24 -1.468 -0.821 -1.281
H25 -0.160 -1.659 -3.220

Relaxed:
Positions:
O1 1.854 -2.076 -4.432
N2 2.476 -1.580 -3.505
O3 3.693 -1.474 -3.459
C4 1.707 -1.074 -2.363
C5 2.386 -0.486 -1.305
C6 1.651 -0.008 -0.233
C7 0.256 -0.121 -0.206
C8 -0.516 0.380 0.936
C9 -0.088 0.563 2.194
C10 -1.166 1.065 3.107
C11 -2.287 1.454 2.130
C12 -1.987 0.693 0.847
F13 -2.708 -0.513 0.820
C14 -0.394 -0.714 -1.294
C15 0.327 -1.194 -2.378
H16 3.459 -0.402 -1.342
H17 2.165 0.476 0.585
H18 0.910 0.334 2.541
H19 -1.476 0.277 3.796
H20 -0.836 1.907 3.715
H21 -3.288 1.225 2.487
H22 -2.237 2.523 1.920
H23 -2.274 1.228 -0.058
H24 -1.468 -0.821 -1.281
H25 -0.160 -1.659 -3.220

## CO/C=N\C[SiH3]

18.8 kcal/mol higher:
Positions:
C1 -1.965 -1.451 0.883
O2 -1.085 -0.512 0.555
C3 -1.004 -0.193 -0.823
N4 -0.258 0.730 -1.132
C5 0.604 1.544 -0.312
Si6 2.316 0.659 -0.156
H7 -1.623 -2.450 0.519
H8 -2.993 -1.314 0.519
H9 -1.950 -1.633 1.969
H10 -1.521 -0.849 -1.392
H11 0.136 1.640 0.629
H12 0.814 2.455 -0.749
H13 2.191 -0.742 0.401
H14 2.993 0.653 -1.428
H15 3.109 1.447 0.794

Relaxed:
Positions:
C1 -1.922 -1.522 0.895
O2 -1.045 -0.450 0.569
C3 -0.940 -0.201 -0.761
N4 -0.201 0.691 -1.260
C5 0.613 1.487 -0.352
Si6 2.305 0.686 -0.168
H7 -1.551 -2.463 0.489
H8 -2.926 -1.330 0.518
H9 -1.948 -1.580 1.977
H10 -1.555 -0.826 -1.402
H11 0.159 1.609 0.635
H12 0.745 2.475 -0.791
H13 2.150 -0.689 0.345
H14 2.990 0.641 -1.473
H15 3.126 1.469 0.780